# Calculated electron affinities of radicals (isolated molecules, 298.15 K, ±0.6 kcal/mol)

radical: anion; electron affinity (kcal/mol)
- C=CCNCC[NH]: C=CCNCC[NH-]; 23.4
- C=CC[N]CCN: C=CC[N-]CCN; 26.4
- C1=C(C2CC2)c2ccc(C3CC3)cc2[N]1: c1cc2c(C3CC3)c[n-]c2cc1C1CC1; 51.3
- C#CC(C)[N]C(=O)c1ccccc1: C#CC(C)[N-]C(=O)c1ccccc1; 73.6
- [C]#CC(C)NC(=O)c1ccccc1: [C-]#CC(C)NC(=O)c1ccccc1; 78.4